## Calculated bond dissociation enthalpies (gas phase, 298.15 K, some bonds left out, from a machine-learned potential, ±0.5 kcal/mol)

### CC(CS(C)(=O)=O)OO

bond	radicals formed	bond dissociation enthalpy (kcal/mol)
O-O	CC([O])CS(C)(=O)=O + hydroxyl radical ([OH])	47.3
C-O	C[CH]CS(C)(=O)=O + [O]O	71.2
C-S	CC(C[S](=O)=O)OO + methyl radical ([CH3])	72.8
C-S	[CH2]C(C)OO + C[S](=O)=O	74.7
O-H	CC(CS(C)(=O)=O)O[O] + hydrogen atom ([H])	88.4
C-H	CC([CH]S(C)(=O)=O)OO + hydrogen atom ([H])	100.8
C-H	[CH2]C(CS(C)(=O)=O)OO + hydrogen atom ([H])	103.6
C-H	[CH2]S(=O)(=O)CC(C)OO + hydrogen atom ([H])	104.9

### CC(CS)C(C)(C)C

bond	radicals formed	bond dissociation enthalpy (kcal/mol)
C-S	[CH2]C(C)C(C)(C)C + sulfanyl radical ([SH])	74.1
C-C	C[CH]C(C)(C)C + [CH2]S	80.3
C-C	C[CH]CS + tert-butyl radical (C[C](C)C)	81.2
C-C	C[C](C)C(C)CS + methyl radical ([CH3])	84.7
C-C	methyl radical ([CH3]) + CC(C)(C)[CH]CS	85.6
S-H	CC(C[S])C(C)(C)C + hydrogen atom ([H])	86.6
C-H	CC([CH]S)C(C)(C)C + hydrogen atom ([H])	93.1
C-H	C[C](CS)C(C)(C)C + hydrogen atom ([H])	94.9
C-H	[CH2]C(CS)C(C)(C)C + hydrogen atom ([H])	100.7
C-H	[CH2]C(C)(C)C(C)CS + hydrogen atom ([H])	101.9

### CC(CS)C(F)(F)F

bond	radicals formed	bond dissociation enthalpy (kcal/mol)
C-S	[CH2]C(C)C(F)(F)F + sulfanyl radical ([SH])	74.7
C-C	C[CH]C(F)(F)F + [CH2]S	83.4
S-H	CC(C[S])C(F)(F)F + hydrogen atom ([H])	86.8
C-C	methyl radical ([CH3]) + FC(F)(F)[CH]CS	90.4
C-H	CC([CH]S)C(F)(F)F + hydrogen atom ([H])	94.8
C-H	C[C](CS)C(F)(F)F + hydrogen atom ([H])	97.7
C-C	C[CH]CS + F[C](F)F	98.0
C-H	[CH2]C(CS)C(F)(F)F + hydrogen atom ([H])	102.9
C-F	CC(CS)[C](F)F + fluorine atom ([F])	127.5

### CC(CS)N(C)C

bond	radicals formed	bond dissociation enthalpy (kcal/mol)
C-C	C[CH]N(C)C + [CH2]S	75.7
C-S	[CH2]C(C)N(C)C + sulfanyl radical ([SH])	75.8
C-N	C[N]C(C)CS + methyl radical ([CH3])	76.9
C-N	C[CH]CS + C[N]C	77.2
C-C	methyl radical ([CH3]) + CN(C)[CH]CS	79.7
S-H	CC(C[S])N(C)C + hydrogen atom ([H])	87.7
C-H	C[C](CS)N(C)C + hydrogen atom ([H])	89.9
C-H	[CH2]N(C)C(C)CS + hydrogen atom ([H])	91.6
C-H	CC([CH]S)N(C)C + hydrogen atom ([H])	92.0
C-H	[CH2]C(CS)N(C)C + hydrogen atom ([H])	102.0